Tautomeric equilibria, calculated (gas phase, 298.15 K, ±0.02 eV)

| tautomer A | tautomer B | ΔH (A to B) (eV) | ΔG (A to B) (eV) | B at equilibrium (%) |
| --- | --- | --- | --- | --- |
| CC(=O)NCC(O)CS | C=C(O)NCC(O)CS | 1.158 | 1.167 | <1 |
| CC(=O)NCC(O)CS | CC(O)=NCC(O)CS | 0.550 | 0.592 | <1 |
| CC(=O)NCC(O)CS(C)(=O)=O | C=C(O)NCC(O)CS(C)(=O)=O | 1.268 | 1.272 | <1 |
| CC(=O)NCC(O)CS(C)(=O)=O | CC(O)=NCC(O)CS(C)(=O)=O | 0.594 | 0.611 | <1 |
| CC(=O)NCC(O)C[N+](=O)[O-] | C=C(O)NCC(O)C[N+](=O)[O-] | 1.193 | 1.230 | <1 |
| CC(=O)NCC(O)C[N+](=O)[O-] | CC(O)=NCC(O)C[N+](=O)[O-] | 0.641 | 0.612 | <1 |
| CC(=O)NCC(O)C[N+](=O)[O-] | C=C(O)NCC(O)C=[N+]([O-])O | 1.797 | 1.775 | <1 |
| CC(=O)NCC(O)C[N+](=O)[O-] | CC(=O)NCC(O)C=[N+]([O-])O | 0.677 | 0.641 | <1 |
| CC(=O)OCC(O)CBr | C=C(O)OCC(O)CBr | 1.194 | 1.214 | <1 |
| CC(=O)OCC(O)CC(=O)O | C=C(O)OCC(O)C=C(O)O | 2.062 | 2.097 | <1 |
| CC(=O)OCC(O)CC(=O)O | C=C(O)OCC(O)CC(=O)O | 1.067 | 1.132 | <1 |
| CC(=O)OCC(O)CC(=O)O | CC(=O)OCC(O)C=C(O)O | 0.927 | 0.967 | <1 |
| CC(=O)OCC(O)CC(C)C | C=C(O)OCC(O)CC(C)C | 1.171 | 1.171 | <1 |
| CC(=O)OCC(O)CC(F)(F)F | C=C(O)OCC(O)CC(F)(F)F | 1.145 | 1.135 | <1 |
| CC(=O)OCC(O)CC1CC1 | C=C(O)OCC(O)CC1CC1 | 1.124 | 1.156 | <1 |
| CC(=O)OCC(O)CC=O | C=C(O)OCC(O)C=CO | 1.447 | 1.451 | <1 |
| CC(=O)OCC(O)CC=O | C=C(O)OCC(O)CC=O | 1.139 | 1.128 | <1 |
| CC(=O)OCC(O)CC=O | CC(=O)OCC(O)C=CO | 0.421 | 0.381 | <1 |
| CC(=O)OCC(O)CCN | C=C(O)OCC(O)CCN | 1.231 | 1.214 | <1 |
| CC(=O)OCC(O)CCc1ccccc1 | C=C(O)OCC(O)CCc1ccccc1 | 1.114 | 1.117 | <1 |
| CC(=O)OCC(O)CN | C=C(O)OCC(O)CN | 1.100 | 1.120 | <1 |